**Enthalpies of isomers, calculated (isolated molecules, 298.15 K, machine-learned potential, ±0.2 kcal/mol)**

**C8H11NO**

isomer: relative enthalpy (kcal/mol)
C#C[C@@H]1CC[C@H](C(N)=O)C1: 0.1
C#C[C@@H]1CC[C@@H](C(N)=O)C1: 0.0

**C11H18ClFN2O**

CN[C@@H]1[C@@H](Cl)[C@@H]2C[C@@H](NC=O)C[C@@]2(C)[C@@H]1F: 10.8
CN[C@@H]1[C@@H](Cl)[C@@H]2C[C@H](NC=O)C[C@]2(C)[C@@H]1F: 0.0
CN[C@@H]1[C@@H](Cl)[C@H]2C[C@@H](NC=O)C[C@@]2(C)[C@@H]1F: 0.8
CN[C@@H]1[C@@H](Cl)[C@H]2C[C@@H](NC=O)C[C@]2(C)[C@@H]1F: 12.3

**C8H20N2O2SSi**

C[Si](C)(C)[C@@H]1CNCC[C@@H]1S(N)(=O)=O: 0.0
C[Si](C)(C)[C@@H]1CNCC[C@H]1S(N)(=O)=O: 0.0